# Calculated isomers (gas phase, 298.15 K, machine-learned potential, ±0.01 eV)

## C9H15F3N2O

{"isomer": "FC(F)(F)O[C@@]12CCCN[C@@H]1NCCC2", "delta_h_relative_to_the_lowest_isomer_listed_ev": 0.000}
{"isomer": "FC(F)(F)O[C@@]12CCCN[C@H]1NCCC2", "delta_h_relative_to_the_lowest_isomer_listed_ev": 0.185}

## C12H25OP

{"isomer": "CP(C)CC(C)(C)[C@@H]1C[C@H](CCO)C1", "delta_h_relative_to_the_lowest_isomer_listed_ev": 0.000}
{"isomer": "CP(C)CC(C)(C)[C@@H]1C[C@@H](CCO)C1", "delta_h_relative_to_the_lowest_isomer_listed_ev": 0.051}

## C12H22N4O3S

{"isomer": "CO[C@]1(NC(=O)[C@H]2NC[C@@H]3NCCC[C@H]3O2)NCCS1", "delta_h_relative_to_the_lowest_isomer_listed_ev": 0.000}
{"isomer": "CO[C@]1(NC(=O)[C@H]2NC[C@H]3NCCC[C@@H]3O2)NCCS1", "delta_h_relative_to_the_lowest_isomer_listed_ev": 0.055}
{"isomer": "CO[C@]1(NC(=O)[C@@H]2NC[C@H]3NCCC[C@@H]3O2)NCCS1", "delta_h_relative_to_the_lowest_isomer_listed_ev": 0.071}
{"isomer": "CO[C@]1(NC(=O)[C@H]2NC[C@@H]3NCCC[C@@H]3O2)NCCS1", "delta_h_relative_to_the_lowest_isomer_listed_ev": 0.111}

## C11H14N2O2

{"isomer": "CC/C(Cc1ccc([N+](=O)[O-])cc1)=N\\C", "delta_h_relative_to_the_lowest_isomer_listed_ev": 0.000}
{"isomer": "CC/C(Cc1ccc([N+](=O)[O-])cc1)=N/C", "delta_h_relative_to_the_lowest_isomer_listed_ev": 0.023}

## C12H18N2

{"isomer": "CN(C)C/N=C/CCc1ccccc1", "delta_h_relative_to_the_lowest_isomer_listed_ev": 0.000}
{"isomer": "CN(C)C/N=C\\CCc1ccccc1", "delta_h_relative_to_the_lowest_isomer_listed_ev": 0.116}

## C9H12O2

{"isomer": "C=CCC(=C)/C=C/CC(=O)O", "delta_h_relative_to_the_lowest_isomer_listed_ev": 0.000}
{"isomer": "C=CCC(=C)/C=C\\CC(=O)O", "delta_h_relative_to_the_lowest_isomer_listed_ev": 0.127}

## C8H15NO

{"isomer": "CC[C@H]1CCC(=O)[C@@H](N)C1", "delta_h_relative_to_the_lowest_isomer_listed_ev": 0.000}
{"isomer": "CC[C@H]1CCC(=O)[C@H](N)C1", "delta_h_relative_to_the_lowest_isomer_listed_ev": 0.060}

## C8H12F2

{"isomer": "FC(F)C/C=C/C1CCC1", "delta_h_relative_to_the_lowest_isomer_listed_ev": 0.000}
{"isomer": "FC(F)C/C=C\\C1CCC1", "delta_h_relative_to_the_lowest_isomer_listed_ev": 0.060}